## Isomers, computed (isolated molecules, 298.15 K)

### C17H21F5 (±0.3 kcal/mol)

| isomer | relative enthalpy (kcal/mol) |
| --- | --- |
| CC(C)(CC(F)(F)F)c1ccccc1C[C@H]1CC[C@H]1C(F)F | 3.3 |
| CC(C)(CC(F)(F)F)c1ccccc1C[C@H]1CC[C@@H]1C(F)F | 0.0 |

### C10H14O2 (±0.2 kcal/mol)

| isomer | relative enthalpy (kcal/mol) |
| --- | --- |
| O=C(O)/C(=C\C1CCC1)C1CC1 | 0.9 |
| O=C(O)/C(=C/C1CCC1)C1CC1 | 0.0 |

### C4H8N2O2 (±0.18 kcal/mol)

| isomer | relative enthalpy (kcal/mol) |
| --- | --- |
| NC/N=C\CC(=O)O | 2.6 |
| NC/N=C/CC(=O)O | 0.0 |

### C12H11NO4 (±0.3 kcal/mol)

| isomer | relative enthalpy (kcal/mol) |
| --- | --- |
| O=C(O)C/C=C\C=C/c1ccc([N+](=O)[O-])cc1 | 3.8 |
| O=C(O)C/C=C/C=C\c1ccc([N+](=O)[O-])cc1 | 2.4 |
| O=C(O)C/C=C\C=C\c1ccc([N+](=O)[O-])cc1 | 1.1 |
| O=C(O)C/C=C/C=C/c1ccc([N+](=O)[O-])cc1 | 0.0 |

### C15H24N4O3 (±0.3 kcal/mol)

| isomer | relative enthalpy (kcal/mol) |
| --- | --- |
| CN(CC(=O)[C@H]1OCCCC[C@@H]2NCCC[C@@H]21)c1nnco1 | 3.1 |
| CN(CC(=O)[C@H]1OCCCC[C@@H]2NCCC[C@H]21)c1nnco1 | 2.3 |
| CN(CC(=O)[C@H]1OCCCC[C@H]2NCCC[C@@H]21)c1nnco1 | 2.0 |
| CN(CC(=O)[C@H]1OCCCC[C@H]2NCCC[C@H]21)c1nnco1 | 0.0 |

### C13H13NO (±0.7 kcal/mol)

| isomer | relative enthalpy (kcal/mol) |
| --- | --- |
| C#CC/C=C/C(=O)Cc1ccc(N)cc1 | 39.3 |
| C#CCCC(=O)/C=C/c1ccc(N)cc1 | 34.4 |
| COc1ccc(/C=C/C=C/CC#N)cc1 | 23.3 |
| Nc1ccc(/C=C/C=C/C=C/C=O)cc1 | 16.5 |
| NC(=O)/C=C/C=C/C=C/c1ccccc1 | 1.4 |
| Cc1ccc(/C=C/C(=O)CCC#N)cc1 | 0.0 |